Calculated proton affinities (isolated molecules, 298.15 K, ±0.02 eV):

CSC1CNCCO1

| ion formed | atom | proton affinity (eV) |
| --- | --- | --- |
| CSC1C[NH2+]CCO1 | N | 9.699 |
| C[SH+]C1CNCCO1 | S | 8.725 |
| CSC1CNCC[OH+]1 | O | 8.645 |

CSN1CCOC(O)C1

| ion formed | atom | proton affinity (eV) |
| --- | --- | --- |
| CS[NH+]1CCOC(O)C1 | N | 9.540 |
| C[SH+]N1CCOC(O)C1 | S | 8.750 |
| CSN1CC[OH+]C(O)C1 | O | 8.556 |

CSN1CCOCC1

| ion formed | atom | proton affinity (eV) |
| --- | --- | --- |
| CS[NH+]1CCOCC1 | N | 9.409 |
| C[SH+]N1CCOCC1 | S | 8.747 |
| CSN1CC[OH+]CC1 | O | 8.389 |

FC1CN(Br)CCO1

| ion formed | atom | proton affinity (eV) |
| --- | --- | --- |
| FC1C[NH+](Br)CCO1 | N | 9.140 |
| FC1CN(Br)CC[OH+]1 | O | 7.908 |

FC1CN(Cl)CCO1

| ion formed | atom | proton affinity (eV) |
| --- | --- | --- |
| FC1C[NH+](Cl)CCO1 | N | 8.902 |
| FC1CN(Cl)CC[OH+]1 | O | 7.776 |

FN1CCOC(S)C1

| ion formed | atom | proton affinity (eV) |
| --- | --- | --- |
| F[NH+]1CCOC(S)C1 | N | 8.869 |
| FN1CCOC([SH2+])C1 | S | 8.238 |
| FN1CC[OH+]C(S)C1 | O | 8.125 |

FN1CCOCC1

| ion formed | atom | proton affinity (eV) |
| --- | --- | --- |
| F[NH+]1CCOCC1 | N | 8.852 |
| FN1CC[OH+]CC1 | O | 8.074 |

N#CC1CN(N)CCO1

| ion formed | atom | proton affinity (eV) |
| --- | --- | --- |
| N#CC1C[NH+](N)CCO1 | N | 9.230 |
| N#CC1CN([NH3+])CCO1 | N | 8.882 |
| [NH+]#CC1CN(N)CCO1 | N | 8.313 |
| N#CC1CN(N)CC[OH+]1 | O | 7.824 |